Bond lengths and angles (computed, gas phase, atoms numbered as in the SMILES, hydrogens last)

**NCO[SiH2]c1cccs1**

{"bond": "N1-C2", "length_angstrom": 1.423}
{"bond": "C2-O3", "length_angstrom": 1.434}
{"bond": "O3-Si4", "length_angstrom": 1.636}
{"bond": "Si4-C5", "length_angstrom": 1.849}
{"bond": "C5:C6", "length_angstrom": 1.378}
{"bond": "C6:C7", "length_angstrom": 1.419}
{"bond": "C7:C8", "length_angstrom": 1.368}
{"bond": "C8:S9", "length_angstrom": 1.707}
{"bond": "S9:C5", "length_angstrom": 1.720}
{"bond": "N1-H10", "length_angstrom": 1.010}
{"bond": "N1-H11", "length_angstrom": 1.010}
{"bond": "C2-H12", "length_angstrom": 1.091}
{"bond": "C2-H13", "length_angstrom": 1.091}
{"bond": "Si4-H14", "length_angstrom": 1.469}
{"bond": "Si4-H15", "length_angstrom": 1.479}
{"bond": "C6-H16", "length_angstrom": 1.081}
{"bond": "C7-H17", "length_angstrom": 1.079}
{"bond": "C8-H18", "length_angstrom": 1.077}

{"angle": "N1-C2-O3", "value_degrees": 112.3}
{"angle": "C2-O3-Si4", "value_degrees": 122.7}
{"angle": "O3-Si4-C5", "value_degrees": 111.9}
{"angle": "Si4-C5-C6", "value_degrees": 126.6}
{"angle": "Si4-C5-S9", "value_degrees": 123.7}
{"angle": "C6-C5-S9", "value_degrees": 109.7}
{"angle": "C5-C6-C7", "value_degrees": 113.7}
{"angle": "C6-C7-C8", "value_degrees": 112.0}
{"angle": "C7-C8-S9", "value_degrees": 111.5}
{"angle": "C8-S9-C5", "value_degrees": 93.1}

**NCO[SiH2]c1ccncc1**

{"bond": "N1-C2", "length_angstrom": 1.421}
{"bond": "C2-O3", "length_angstrom": 1.436}
{"bond": "O3-Si4", "length_angstrom": 1.636}
{"bond": "Si4-C5", "length_angstrom": 1.867}
{"bond": "C5:C6", "length_angstrom": 1.396}
{"bond": "C6:C7", "length_angstrom": 1.392}
{"bond": "C7:N8", "length_angstrom": 1.334}
{"bond": "N8:C9", "length_angstrom": 1.336}
{"bond": "C9:C10", "length_angstrom": 1.389}
{"bond": "C10:C5", "length_angstrom": 1.398}
{"bond": "N1-H11", "length_angstrom": 1.010}
{"bond": "N1-H12", "length_angstrom": 1.010}
{"bond": "C2-H13", "length_angstrom": 1.091}
{"bond": "C2-H14", "length_angstrom": 1.091}
{"bond": "Si4-H15", "length_angstrom": 1.470}
{"bond": "Si4-H16", "length_angstrom": 1.480}
{"bond": "C6-H17", "length_angstrom": 1.083}
{"bond": "C7-H18", "length_angstrom": 1.083}
{"bond": "C9-H19", "length_angstrom": 1.083}
{"bond": "C10-H20", "length_angstrom": 1.083}

{"angle": "N1-C2-O3", "value_degrees": 112.4}
{"angle": "C2-O3-Si4", "value_degrees": 122.2}
{"angle": "O3-Si4-C5", "value_degrees": 111.1}
{"angle": "Si4-C5-C6", "value_degrees": 122.1}
{"angle": "Si4-C5-C10", "value_degrees": 121.4}
{"angle": "C6-C5-C10", "value_degrees": 116.5}
{"angle": "C5-C6-C7", "value_degrees": 119.7}
{"angle": "C6-C7-N8", "value_degrees": 123.7}
{"angle": "C7-N8-C9", "value_degrees": 116.8}
{"angle": "N8-C9-C10", "value_degrees": 123.7}
{"angle": "C9-C10-C5", "value_degrees": 119.7}

**NC[SiH2]OCCc1ccccc1**

{"bond": "N1-C2", "length_angstrom": 1.471}
{"bond": "C2-Si3", "length_angstrom": 1.868}
{"bond": "Si3-O4", "length_angstrom": 1.641}
{"bond": "O4-C5", "length_angstrom": 1.419}
{"bond": "C5-C6", "length_angstrom": 1.522}
{"bond": "C6-C7", "length_angstrom": 1.502}
{"bond": "C7:C8", "length_angstrom": 1.396}
{"bond": "C8:C9", "length_angstrom": 1.391}
{"bond": "C9:C10", "length_angstrom": 1.391}
{"bond": "C10:C11", "length_angstrom": 1.391}
{"bond": "C11:C12", "length_angstrom": 1.391}
{"bond": "C12:C7", "length_angstrom": 1.396}
{"bond": "N1-H13", "length_angstrom": 1.011}
{"bond": "N1-H14", "length_angstrom": 1.013}
{"bond": "C2-H15", "length_angstrom": 1.097}
{"bond": "C2-H16", "length_angstrom": 1.094}
{"bond": "Si3-H17", "length_angstrom": 1.479}
{"bond": "Si3-H18", "length_angstrom": 1.475}
{"bond": "C5-H19", "length_angstrom": 1.094}
{"bond": "C5-H20", "length_angstrom": 1.092}
{"bond": "C6-H21", "length_angstrom": 1.092}
{"bond": "C6-H22", "length_angstrom": 1.091}
{"bond": "C8-H23", "length_angstrom": 1.081}
{"bond": "C9-H24", "length_angstrom": 1.081}
{"bond": "C10-H25", "length_angstrom": 1.081}
{"bond": "C11-H26", "length_angstrom": 1.081}
{"bond": "C12-H27", "length_angstrom": 1.083}

{"angle": "N1-C2-Si3", "value_degrees": 110.1}
{"angle": "C2-Si3-O4", "value_degrees": 112.6}
{"angle": "Si3-O4-C5", "value_degrees": 124.0}
{"angle": "O4-C5-C6", "value_degrees": 109.3}
{"angle": "C5-C6-C7", "value_degrees": 112.1}
{"angle": "C6-C7-C8", "value_degrees": 120.8}
{"angle": "C6-C7-C12", "value_degrees": 120.5}
{"angle": "C8-C7-C12", "value_degrees": 118.6}
{"angle": "C7-C8-C9", "value_degrees": 120.7}
{"angle": "C8-C9-C10", "value_degrees": 120.2}
{"angle": "C9-C10-C11", "value_degrees": 119.6}
{"angle": "C10-C11-C12", "value_degrees": 120.0}
{"angle": "C11-C12-C7", "value_degrees": 120.9}

**NC[SiH2]OC[N+](=O)[O-]**

{"bond": "N1-C2", "length_angstrom": 1.473}
{"bond": "C2-Si3", "length_angstrom": 1.869}
{"bond": "Si3-O4", "length_angstrom": 1.659}
{"bond": "O4-C5", "length_angstrom": 1.364}
{"bond": "C5-N6", "length_angstrom": 1.521}
{"bond": "N6=O7", "length_angstrom": 1.220}
{"bond": "N6-O8", "length_angstrom": 1.217}
{"bond": "N1-H9", "length_angstrom": 1.012}
{"bond": "N1-H10", "length_angstrom": 1.011}
{"bond": "C2-H11", "length_angstrom": 1.091}
{"bond": "C2-H12", "length_angstrom": 1.098}
{"bond": "Si3-H13", "length_angstrom": 1.476}
{"bond": "Si3-H14", "length_angstrom": 1.469}
{"bond": "C5-H15", "length_angstrom": 1.091}
{"bond": "C5-H16", "length_angstrom": 1.085}

{"angle": "N1-C2-Si3", "value_degrees": 110.1}
{"angle": "C2-Si3-O4", "value_degrees": 111.0}
{"angle": "Si3-O4-C5", "value_degrees": 126.0}
{"angle": "O4-C5-N6", "value_degrees": 111.6}
{"angle": "C5-N6-O7", "value_degrees": 117.7}
{"angle": "C5-N6-O8", "value_degrees": 116.1}
{"angle": "O7-N6-O8", "value_degrees": 126.2}

**NC[SiH2]OCc1ccc(F)cc1**

{"bond": "N1-C2", "length_angstrom": 1.466}
{"bond": "C2-Si3", "length_angstrom": 1.869}
{"bond": "Si3-O4", "length_angstrom": 1.646}
{"bond": "O4-C5", "length_angstrom": 1.419}
{"bond": "C5-C6", "length_angstrom": 1.505}
{"bond": "C6:C7", "length_angstrom": 1.397}
{"bond": "C7:C8", "length_angstrom": 1.388}
{"bond": "C8:C9", "length_angstrom": 1.385}
{"bond": "C9-F10", "length_angstrom": 1.342}
{"bond": "C9:C11", "length_angstrom": 1.381}
{"bond": "C11:C12", "length_angstrom": 1.393}
{"bond": "C12:C6", "length_angstrom": 1.391}
{"bond": "N1-H13", "length_angstrom": 1.011}
{"bond": "N1-H14", "length_angstrom": 1.012}
{"bond": "C2-H15", "length_angstrom": 1.095}
{"bond": "C2-H16", "length_angstrom": 1.099}
{"bond": "Si3-H17", "length_angstrom": 1.469}
{"bond": "Si3-H18", "length_angstrom": 1.483}
{"bond": "C5-H19", "length_angstrom": 1.095}
{"bond": "C5-H20", "length_angstrom": 1.090}
{"bond": "C7-H21", "length_angstrom": 1.082}
{"bond": "C8-H22", "length_angstrom": 1.080}
{"bond": "C11-H23", "length_angstrom": 1.080}
{"bond": "C12-H24", "length_angstrom": 1.082}

{"angle": "N1-C2-Si3", "value_degrees": 111.2}
{"angle": "C2-Si3-O4", "value_degrees": 112.9}
{"angle": "Si3-O4-C5", "value_degrees": 122.0}
{"angle": "O4-C5-C6", "value_degrees": 111.4}
{"angle": "C5-C6-C7", "value_degrees": 119.6}
{"angle": "C5-C6-C12", "value_degrees": 121.4}
{"angle": "C7-C6-C12", "value_degrees": 119.0}
{"angle": "C6-C7-C8", "value_degrees": 120.9}
{"angle": "C7-C8-C9", "value_degrees": 118.4}
{"angle": "C8-C9-F10", "value_degrees": 118.7}
{"angle": "C8-C9-C11", "value_degrees": 122.4}
{"angle": "F10-C9-C11", "value_degrees": 118.9}
{"angle": "C9-C11-C12", "value_degrees": 118.3}
{"angle": "C11-C12-C6", "value_degrees": 121.0}